# Computed geometry and vibrations (gas phase, Å, at the energy minimum)

## COC(=O)[C@@H]1C[C@@H]1/C=C/c1cccs1, C11H12O2S

26
C11H12O2S
H -1.020 -3.708 -2.744
H -0.870 -0.132 0.523
C -0.004 -2.510 -0.667
C 0.922 -1.111 1.304
C -0.143 -3.091 -2.920
O -1.166 -2.182 -0.695
H 1.615 1.480 1.315
S -1.717 2.477 -0.072
H 1.828 -2.937 0.408
H 0.502 -3.541 -3.666
H -0.824 -2.322 1.879
O 0.650 -3.001 -1.731
C -0.114 2.509 0.566
H 1.333 4.043 1.011
H 1.904 -0.879 1.695
C -0.594 4.760 0.184
C 0.256 -2.326 1.868
C 0.133 0.058 0.888
C 0.608 1.310 0.950
C 0.348 3.800 0.640
C 0.887 -2.421 0.509
H -0.416 5.824 0.164
C -1.759 4.183 -0.232
H -2.638 4.666 -0.622
H 0.740 -2.849 2.678
H -0.462 -2.100 -3.234

Vibrational wavenumbers, cm⁻¹: 24, 30, 63, 79, 107, 133, 162, 192, 211, 273, 286, 325, 336, 394, 443, 489, 522, 587, 625, 677, 696, 705, 763, 781, 826, 829, 842, 867, 872, 892, 912, 937, 984, 997, 1049, 1062, 1082, 1098, 1112, 1131, 1171, 1186, 1213, 1218, 1236, 1240, 1259, 1297, 1328, 1373, 1420, 1430, 1476, 1482, 1495, 1497, 1509, 1565, 1700, 1782, 3066, 3145, 3149, 3149, 3162, 3173, 3180, 3207, 3210, 3225, 3248, 3254
Zero-point energy: 129.3 kcal/mol
Entropy at 298.15 K (vibrations below 60 cm^-1 counted as 60): 493.9 J/(mol K)
Rotational constants (GHz): 1.185, 0.280, 0.249

## COC(=O)[C@@H]1C[C@@H]1/C=C\c1cccs1, C11H12O2S

26
C11H12O2S
C -1.164 -2.089 2.483
S 0.589 -2.021 0.631
C 0.846 -3.090 1.941
H -2.046 -1.875 3.069
H 3.217 3.012 0.420
O -0.159 2.655 -0.978
C -0.657 0.484 -2.869
H 1.407 0.016 -2.143
C -0.167 -3.024 2.855
H 2.037 3.976 -0.512
C -1.676 0.122 -0.526
H -0.543 -1.343 -1.662
O 1.939 1.908 -0.676
C -0.736 -0.280 -1.591
C -0.910 -1.460 1.286
H -2.366 0.922 -0.757
C -1.748 -0.431 0.696
H 1.728 -3.707 1.967
H -0.195 -3.617 3.756
C 0.690 1.817 -1.161
H -1.259 1.379 -2.933
H -2.523 -0.071 1.362
C 0.504 0.561 -1.918
H -0.509 -0.060 -3.788
H 1.515 3.126 0.951
C 2.185 3.088 0.096

Vibrational wavenumbers, cm⁻¹: 12, 36, 47, 92, 104, 147, 165, 200, 230, 231, 306, 347, 358, 422, 454, 530, 552, 601, 649, 676, 703, 707, 741, 762, 812, 824, 843, 846, 873, 884, 916, 941, 976, 990, 1059, 1065, 1081, 1093, 1102, 1130, 1147, 1186, 1202, 1216, 1227, 1242, 1248, 1301, 1359, 1371, 1427, 1447, 1478, 1482, 1496, 1496, 1508, 1557, 1678, 1784, 3065, 3147, 3147, 3158, 3161, 3179, 3191, 3208, 3208, 3226, 3246, 3253
Zero-point energy: 129.4 kcal/mol
Entropy at 298.15 K (vibrations below 60 cm^-1 counted as 60): 488.0 J/(mol K)
Rotational constants (GHz): 1.036, 0.378, 0.340